**Conformers of O=C(O)N(O)Br (computed, isolated molecules, atoms numbered as in the SMILES, hydrogens last, ±0.1 kcal/mol)**

| conformer | shape | relative energy (kcal/mol) |
| --- | --- | --- |
| 1 | O1-C2-O3-H7 3°; O1-C2-N4-O5 0°; C2-N4-O5-H8 -21°; hydrogen bond O5-H···O1 2.00 Å | 0.00 |
| 2 | O1-C2-O3-H7 0°; O1-C2-N4-O5 153°; C2-N4-O5-H8 133° | 1.47 |
| 3 | O1-C2-O3-H7 -2°; O1-C2-N4-O5 -166°; C2-N4-O5-H8 56° | 3.16 |
| 4 | O1-C2-O3-H7 -179°; O1-C2-N4-O5 -158°; C2-N4-O5-H8 76°; hydrogen bond O3-H···O5 1.99 Å | 3.67 |

8
O=C(O)N(O)Br conformer 1, 0.00 kcal/mol
O -0.320 1.400 0.304
C -0.489 0.240 0.039
O -1.571 -0.289 -0.514
N 0.459 -0.776 0.375
O 1.531 -0.196 1.019
Br 1.051 -1.567 -1.286
H -2.171 0.441 -0.707
H 1.508 0.746 0.770

8
O=C(O)N(O)Br conformer 2, 1.47 kcal/mol
O -1.560 -1.048 -0.119
C -0.442 -0.622 -0.068
O 0.665 -1.360 0.068
N -0.108 0.735 -0.273
O 1.061 1.102 0.390
Br -1.527 1.885 0.176
H 0.356 -2.272 0.108
H 1.556 1.579 -0.283

8
O=C(O)N(O)Br conformer 3, 3.16 kcal/mol
O 1.093 -1.301 0.721
C 0.192 -0.595 0.370
O -0.874 -0.266 1.116
N 0.073 -0.061 -0.926
O -0.847 0.957 -1.087
Br 1.742 0.350 -1.684
H -0.759 -0.741 1.948
H -0.620 1.655 -0.457

8
O=C(O)N(O)Br conformer 4, 3.67 kcal/mol
O 0.293 -1.483 1.355
C 0.024 -0.442 0.846
O 0.085 0.739 1.461
N -0.524 -0.343 -0.476
O -0.311 0.909 -1.077
Br 0.007 -1.739 -1.595
H -0.192 1.426 0.841
H 0.617 0.933 -1.355